Isomers (calculated, gas phase, 298.15 K)

**C11H11F3N2O (±0.012 eV)**

isomer: enthalpy above the lowest of these (eV)
- CC(=O)N[C@@H]1N[C@@H]1c1ccc(C(F)(F)F)cc1: 0.000
- CC(=O)N[C@@H]1N[C@H]1c1ccc(C(F)(F)F)cc1: 0.083

**C12H11ClF3N (±0.03 eV)**

- N#CC[C@@H](Cl)CCc1ccc(C(F)(F)F)cc1: 0.000
- C=C[C@@H](N/C=C\c1ccc(Cl)cc1)C(F)(F)F: 1.166

**C10H9N (±0.009 eV)**

- C#C/C=C/C=C/C=C/CC#N: 0.000
- C#C/C=C/C=C\C=C\CC#N: 0.065
- C#C/C=C/C=C/C=C\CC#N: 0.094
- C#C/C=C/C=C\C=C/CC#N: 0.168

**C13H15FO2 (±0.011 eV)**

- C=C[C@@H](OC/C=C/CO)c1ccc(F)cc1: 0.000
- C=C[C@@H](OC/C=C\CO)c1ccc(F)cc1: 0.002

**C6H5FO2 (±0.018 eV)**

- C=C/C=C(\C=O)C(=O)F: 0.000
- CC#CC(=O)CC(=O)F: 0.556
- C#CCC(=O)CC(=O)F: 0.607
- C#C[C@@H]1C[C@@H](F)C(=O)O1: 0.970
- CC#CC(=O)C(=O)CF: 1.489

**C7H13NO2S (±0.009 eV)**

- CS/C=C/N(C)CCC(=O)O: 0.000
- CS/C=C\N(C)CCC(=O)O: 0.091